**Computed electron affinities of radicals (gas phase, 298.15 K, ±1.9 kJ/mol)**

{"radical": "[O]C(=Cc1ccco1)C1CC1", "anion": "[O-]C(=Cc1ccco1)C1CC1", "electron_affinity_kj_per_mol": 167.9}
{"radical": "[O]C=C(CO)C1CC1", "anion": "[O-]C=C(CO)C1CC1", "electron_affinity_kj_per_mol": 199.3}
{"radical": "[O]CC=C(F)C1CC1", "anion": "[O-]CC=C(F)C1CC1", "electron_affinity_kj_per_mol": 204.9}
{"radical": "[O]CC(=CF)C1CC1", "anion": "[O-]CC(=CF)C1CC1", "electron_affinity_kj_per_mol": 207.0}
{"radical": "[O]C(=Cc1ccc(F)cc1)C1CC1", "anion": "[O-]C(=Cc1ccc(F)cc1)C1CC1", "electron_affinity_kj_per_mol": 210.3}
{"radical": "[O]CC(=Cc1cccs1)C1CC1", "anion": "[O-]CC(=Cc1cccs1)C1CC1", "electron_affinity_kj_per_mol": 223.8}
{"radical": "[S]C(=CCl)C1CC1", "anion": "[S-]C(=CCl)C1CC1", "electron_affinity_kj_per_mol": 232.5}